Computed conformers (isolated molecules, atoms numbered as in the SMILES, hydrogens last, machine-learned potential, ±0.4 kJ/mol)

O=C(CC(=O)O[C@H]1CCC[C@H]2OCNC[C@H]2CC1)N[C@@H]1CCN1

conformer,shape,energy above the lowest (kJ/mol)
1,O1-C2-C3-C4 -146°; C2-C3-C4-O5 -43°; C3-C4-O6-C7 177°; C4-O6-C7-C8 152°; O1-C2-N19-C20 2°; C10 on C11 equatorial; C17 on C16 axial; hydrogen bond N19-H···O5 2.01 Å,0.00
2,O1-C2-C3-C4 -150°; C2-C3-C4-O5 -35°; C3-C4-O6-C7 176°; C4-O6-C7-C8 153°; O1-C2-N19-C20 2°; C10 on C11 equatorial; C17 on C16 axial; hydrogen bond N19-H···O5 1.98 Å,0.08
3,O1-C2-C3-C4 -42°; C2-C3-C4-O5 117°; C3-C4-O6-C7 176°; C4-O6-C7-C8 86°; O1-C2-N19-C20 6°,16.07
4,O1-C2-C3-C4 130°; C2-C3-C4-O5 -103°; C3-C4-O6-C7 -174°; C4-O6-C7-C8 -69°; O1-C2-N19-C20 -7°; C10 on C11 equatorial; C17 on C16 axial,25.46
5,O1-C2-C3-C4 -38°; C2-C3-C4-O5 115°; C3-C4-O6-C7 174°; C4-O6-C7-C8 157°; O1-C2-N19-C20 7°,27.97

O=C(CC(=O)O[C@H]1CCC[C@H]2OCNC[C@@H]2CC1)N[C@H]1CCN1

conformer,shape,energy above the lowest (kJ/mol)
1,O1-C2-C3-C4 -147°; C2-C3-C4-O5 -43°; C3-C4-O6-C7 178°; C4-O6-C7-C8 81°; O1-C2-N19-C20 4°; C10 on C11 equatorial; C17 on C16 equatorial; hydrogen bond N19-H···O5 1.99 Å,0.00
2,O1-C2-C3-C4 -147°; C2-C3-C4-O5 -56°; C3-C4-O6-C7 -179°; C4-O6-C7-C8 80°; O1-C2-N19-C20 1°; C10 on C11 equatorial; C17 on C16 equatorial; hydrogen bond N19-H···O5 2.01 Å,3.96
3,O1-C2-C3-C4 147°; C2-C3-C4-O5 43°; C3-C4-O6-C7 -178°; C4-O6-C7-C8 151°; O1-C2-N19-C20 -6°; hydrogen bond N19-H···O5 2.00 Å,5.65
4,O1-C2-C3-C4 145°; C2-C3-C4-O5 44°; C3-C4-O6-C7 -179°; C4-O6-C7-C8 155°; O1-C2-N19-C20 -7°; C10 on C11 equatorial; C17 on C16 equatorial; hydrogen bond N19-H···O5 2.00 Å,6.28

O=C(CC(=O)O[C@H]1CCC[C@H]2OCNC[C@@H]2CC1)N[C@@H]1CCN1

conformer,shape,energy above the lowest (kJ/mol)
1,O1-C2-C3-C4 152°; C2-C3-C4-O5 47°; C3-C4-O6-C7 -178°; C4-O6-C7-C8 83°; O1-C2-N19-C20 5°; C10 on C11 equatorial; C17 on C16 equatorial; hydrogen bond N19-H···O5 2.03 Å,0.00
2,O1-C2-C3-C4 -128°; C2-C3-C4-O5 -120°; C3-C4-O6-C7 -171°; C4-O6-C7-C8 71°; O1-C2-N19-C20 14°; C10 on C11 equatorial; C17 on C16 equatorial,3.21
3,O1-C2-C3-C4 -172°; C2-C3-C4-O5 -10°; C3-C4-O6-C7 178°; C4-O6-C7-C8 154°; O1-C2-N19-C20 3°; C10 on C11 equatorial; C17 on C16 equatorial; hydrogen bond N19-H···O5 1.93 Å,17.77
4,O1-C2-C3-C4 -147°; C2-C3-C4-O5 -41°; C3-C4-O6-C7 179°; C4-O6-C7-C8 154°; O1-C2-N19-C20 7°; C10 on C11 equatorial; C17 on C16 equatorial; hydrogen bond N19-H···O5 1.98 Å,19.99
5,O1-C2-C3-C4 142°; C2-C3-C4-O5 -106°; C3-C4-O6-C7 -177°; C4-O6-C7-C8 151°; O1-C2-N19-C20 3°; C10 on C11 equatorial; C17 on C16 equatorial,21.80

O=C(CC(=O)c1nnc(C(F)(F)S)[nH]1)N[C@H]1C[C@H]2CCN[C@H]21

conformer,shape,energy above the lowest (kJ/mol)
1,O1-C2-C3-C4 21°; C2-C3-C4-O5 -109°; C3-C4-C6-N7 10°; N8-C9-C10-F11 -139°; C9-C10-S13-H25 16°,0.00
2,O1-C2-C3-C4 62°; C2-C3-C4-O5 -108°; C3-C4-C6-N7 7°; N8-C9-C10-F11 -145°; C9-C10-S13-H25 23°,1.69
3,O1-C2-C3-C4 80°; C2-C3-C4-O5 19°; C3-C4-C6-N7 1°; N8-C9-C10-F11 151°; C9-C10-S13-H25 -29°,9.31
4,O1-C2-C3-C4 -167°; C2-C3-C4-O5 -28°; C3-C4-C6-N7 -4°; N8-C9-C10-F11 -121°; C9-C10-S13-H25 -5°; hydrogen bond N15-H···O5 1.98 Å,9.74
5,O1-C2-C3-C4 -156°; C2-C3-C4-O5 -33°; C3-C4-C6-N7 -1°; N8-C9-C10-F11 140°; C9-C10-S13-H25 179°; hydrogen bond N15-H···O5 2.00 Å,11.95